# Calculated geometry and vibrations of C[C@@H]1OCN[C@@](CC(=O)C2C[C@@H]3CC[C@H]3C2)(C(F)F)[C@H]1S, C15H23F2NO2S (gas phase, Å, at the energy minimum)

Frequencies (harmonic, cm-1): 22, 27, 42, 62, 64, 92, 121, 126, 161, 168, 198, 208, 232, 255, 260, 268, 279, 289, 319, 324, 333, 361, 398, 411, 422, 446, 481, 495, 508, 549, 597, 608, 623, 646, 676, 747, 756, 784, 800, 820, 830, 867, 870, 884, 905, 912, 918, 941, 949, 957, 979, 989, 1033, 1039, 1058, 1070, 1074, 1084, 1101, 1105, 1123, 1131, 1144, 1149, 1154, 1169, 1173, 1193, 1204, 1221, 1223, 1225, 1241, 1250, 1262, 1266, 1270, 1287, 1289, 1302, 1308, 1323, 1326, 1351, 1370, 1382, 1390, 1396, 1410, 1415, 1416, 1419, 1423, 1475, 1488, 1493, 1497, 1502, 1502, 1506, 1518, 1544, 1751, 2711, 3000, 3014, 3022, 3038, 3044, 3047, 3049, 3051, 3056, 3064, 3066, 3068, 3111, 3112, 3128, 3128, 3129, 3138, 3140, 3144, 3154, 3503
Zero-point energy: 975 kJ/mol
Entropy at 298.15 K (vibrations below 60 cm^-1 counted as 60): 611.3 J/(mol K)
Rotational constants (GHz): 0.523, 0.158, 0.152

44
C[C@@H]1OCN[C@@](CC(=O)C2C[C@@H]3CC[C@H]3C2)(C(F)F)[C@H]1S
C -0.3350 -3.8119 2.0776
C 0.8853 -3.2266 1.4052
O 1.6471 -2.6094 2.4341
C 2.8427 -2.0531 1.9215
N 2.6263 -0.9919 0.9748
C 1.7517 -1.3412 -0.1473
C 1.2970 -0.0362 -0.8256
C 0.3988 0.8044 0.0671
O 0.8209 1.2809 1.1025
C -1.0069 1.0334 -0.4288
C -0.9241 1.9410 -1.7375
C -2.0494 2.9104 -1.4430
C -2.3489 4.4226 -1.5990
C -2.9062 4.3385 -0.1377
C -1.9276 3.1512 0.0412
C -1.9221 1.7502 0.6174
C 2.6566 -2.0486 -1.1687
F 2.1234 -2.0803 -2.4177
F 2.8832 -3.3491 -0.8273
C 0.5305 -2.1670 0.3457
S -0.5437 -2.8126 -0.9706
H -0.0127 -4.4743 2.8780
H -0.9432 -4.3712 1.3726
H -0.9383 -3.0152 2.5136
H 1.4794 -4.0212 0.9425
H 3.4358 -2.8439 1.4569
H 3.3817 -1.6491 2.7734
H 2.2460 -0.1763 1.4421
H 0.7834 -0.2756 -1.7525
H 2.1892 0.5507 -1.0544
H -1.4113 0.0600 -0.7151
H -1.0366 1.3432 -2.6396
H 0.0367 2.4582 -1.7835
H -3.0005 2.3908 -1.6045
H -1.4388 5.0209 -1.6296
H -3.0247 4.7331 -2.3916
H -2.7880 5.2042 0.5082
H -3.9471 4.0162 -0.1417
H -0.9390 3.5912 0.2163
H -1.5063 1.6577 1.6180
H -2.9196 1.3104 0.5995
H 3.6170 -1.5382 -1.2173
H -0.1190 -1.4568 0.8678
H 0.3563 -3.6193 -1.5429